Conformers (computed, isolated molecules, atoms numbered as in the SMILES, hydrogens last, ±0.4 kJ/mol)

OCCc1cc([SiH3])no1:

| conformer | shape | energy above the lowest (kJ/mol) |
| --- | --- | --- |
| 1 | H10-O1-C2-C3 -64°; O1-C2-C3-C4 64°; C2-C3-C4-C5 -96° | 0.00 |
| 2 | H10-O1-C2-C3 -65°; O1-C2-C3-C4 -62°; C2-C3-C4-C5 12° | 3.20 |
| 3 | H10-O1-C2-C3 -178°; O1-C2-C3-C4 -179°; C2-C3-C4-C5 113° | 3.75 |
| 4 | H10-O1-C2-C3 70°; O1-C2-C3-C4 178°; C2-C3-C4-C5 111° | 4.54 |
| 5 | H10-O1-C2-C3 -73°; O1-C2-C3-C4 -67°; C2-C3-C4-C5 78° | 6.82 |

CN(C)c1ccc([C@H](Cc2cnn[nH]2)C(C)(C)CP(C)C)cn1:

| conformer | shape | energy above the lowest (kJ/mol) |
| --- | --- | --- |
| 1 | C1-N2-C4-C5 165°; C6-C7-C8-C9 -131°; C7-C8-C9-C10 65°; C8-C9-C10-C11 115°; C7-C8-C15-C16 -52° | 0.00 |
| 2 | C1-N2-C4-C5 167°; C6-C7-C8-C9 49°; C7-C8-C9-C10 63°; C8-C9-C10-C11 114°; C7-C8-C15-C16 61° | 0.49 |
| 3 | C1-N2-C4-C5 15°; C6-C7-C8-C9 50°; C7-C8-C9-C10 59°; C8-C9-C10-C11 -105°; C7-C8-C15-C16 -171° | 7.85 |
| 4 | C1-N2-C4-C5 -16°; C6-C7-C8-C9 41°; C7-C8-C9-C10 47°; C8-C9-C10-C11 -140°; C7-C8-C15-C16 -73° | 7.97 |
| 5 | C1-N2-C4-C5 14°; C6-C7-C8-C9 -119°; C7-C8-C9-C10 58°; C8-C9-C10-C11 -87°; C7-C8-C15-C16 177° | 14.74 |

CN([C@H]1Cc2ccccc21)[C@@H](F)[C@H](O)c1ncon1:

| conformer | shape | energy above the lowest (kJ/mol) |
| --- | --- | --- |
| 1 | C1-N2-C3-C4 -161°; C1-N2-C11-F12 -54°; N2-C11-C13-O14 178°; C11-C13-O14-H32 51°; C11-C13-C15-N16 49° | 0.00 |
| 2 | C1-N2-C3-C4 -63°; C1-N2-C11-F12 -64°; N2-C11-C13-O14 174°; C11-C13-O14-H32 -72°; C11-C13-C15-N16 69° | 0.78 |
| 3 | C1-N2-C3-C4 -62°; C1-N2-C11-F12 -67°; N2-C11-C13-O14 -77°; C11-C13-O14-H32 -65°; C11-C13-C15-N16 88° | 4.47 |
| 4 | C1-N2-C3-C4 -161°; C1-N2-C11-F12 -53°; N2-C11-C13-O14 -179°; C11-C13-O14-H32 51°; C11-C13-C15-N16 -127° | 6.15 |
| 5 | C1-N2-C3-C4 -162°; C1-N2-C11-F12 -62°; N2-C11-C13-O14 -79°; C11-C13-O14-H32 -60°; C11-C13-C15-N16 -60° | 6.94 |

C[C@H](COC(F)(F)F)OC(=O)CN(C)C:

| conformer | shape | energy above the lowest (kJ/mol) |
| --- | --- | --- |
| 1 | C1-C2-C3-O4 -54°; C2-C3-O4-C5 -180°; C3-O4-C5-F6 60°; C1-C2-O9-C10 -83°; C2-O9-C10-O11 -2° | 0.00 |
| 2 | C1-C2-C3-O4 173°; C2-C3-O4-C5 168°; C3-O4-C5-F6 60°; C1-C2-O9-C10 -89°; C2-O9-C10-O11 5° | 0.95 |
| 3 | C1-C2-C3-O4 62°; C2-C3-O4-C5 -180°; C3-O4-C5-F6 179°; C1-C2-O9-C10 -155°; C2-O9-C10-O11 -2° | 2.33 |
| 4 | C1-C2-C3-O4 64°; C2-C3-O4-C5 176°; C3-O4-C5-F6 -60°; C1-C2-O9-C10 -156°; C2-O9-C10-O11 -2° | 2.49 |
| 5 | C1-C2-C3-O4 64°; C2-C3-O4-C5 -175°; C3-O4-C5-F6 -178°; C1-C2-O9-C10 -83°; C2-O9-C10-O11 -1° | 2.74 |